Computed reaction enthalpies from bond strengths (isolated molecules, 298.15 K, bond dissociation enthalpies in kJ/mol, ±3 kJ/mol)

NCOC(=O)C(O)Cc1ccccc1 + S (hydrogen sulfide) → Sc1ccccc1 (thiophenol) + CC(O)C(=O)OCN
Broken: C-C in NCOC(=O)C(O)Cc1ccccc1 433.3, S-H in S (hydrogen sulfide) 380.5
Formed: C-S in Sc1ccccc1 (thiophenol) 366.4, C-H in CC(O)C(=O)OCN 430.4
ΔH = 813.8 - 796.8 = 17.0 kJ/mol